Geometry and vibrations of C[C@@H]1N[C@@H](N(CC(=O)O)B(O)O)C[C@H](NC(=O)CN(C)C)S1, C11H23BN4O5S, calculated (gas phase, Å, at the energy minimum)

Frequencies (harmonic, cm-1): 16, 20, 22, 32, 51, 54, 70, 85, 93, 104, 115, 125, 132, 177, 214, 228, 248, 250, 260, 263, 290, 294, 308, 339, 370, 382, 397, 399, 408, 431, 442, 485, 498, 506, 521, 553, 567, 598, 608, 662, 671, 673, 690, 696, 712, 747, 754, 812, 834, 885, 902, 912, 950, 973, 989, 1006, 1016, 1023, 1040, 1070, 1074, 1086, 1093, 1110, 1124, 1140, 1160, 1164, 1170, 1180, 1188, 1208, 1219, 1235, 1250, 1275, 1303, 1304, 1310, 1320, 1324, 1356, 1370, 1372, 1383, 1393, 1404, 1416, 1422, 1442, 1447, 1465, 1467, 1484, 1486, 1487, 1493, 1494, 1502, 1507, 1508, 1513, 1520, 1544, 1760, 1795, 2960, 2965, 2993, 3030, 3042, 3046, 3058, 3075, 3078, 3080, 3082, 3097, 3106, 3125, 3126, 3128, 3129, 3143, 3489, 3561, 3707, 3753, 3881
Zero-point energy: 235.7 kcal/mol
Entropy at 298.15 K (vibrations below 60 cm^-1 counted as 60): 687.7 J/(mol K)
Rotational constants (GHz): 0.371, 0.136, 0.115

45
C[C@@H]1N[C@@H](N(CC(=O)O)B(O)O)C[C@H](NC(=O)CN(C)C)S1 C11H23BN4O5S
C 0.434 -3.533 -1.808
C 0.805 -2.058 -1.831
N 1.772 -1.674 -0.795
C 1.182 -1.478 0.537
N 2.211 -1.626 1.546
C 3.323 -0.689 1.484
C 3.367 0.221 2.693
O 3.561 -0.166 3.823
O 3.177 1.512 2.399
B 2.262 -2.780 2.389
O 1.384 -3.804 2.134
O 3.158 -2.913 3.410
C 0.504 -0.101 0.586
C 0.000 0.346 -0.779
N -0.981 1.382 -0.663
C -1.049 2.411 -1.550
O -0.206 2.643 -2.395
C -2.261 3.309 -1.351
N -3.403 2.598 -0.802
C -4.007 1.754 -1.825
C -4.387 3.529 -0.275
S -0.728 -1.080 -1.664
H 1.316 -4.138 -2.026
H -0.323 -3.755 -2.561
H 0.046 -3.818 -0.831
H 1.246 -1.804 -2.795
H 2.442 -2.432 -0.717
H 0.438 -2.242 0.757
H 3.255 -0.101 0.573
H 4.275 -1.223 1.471
H 3.224 2.001 3.232
H 1.460 -4.482 2.806
H 3.516 -2.067 3.710
H 1.191 0.662 0.955
H -0.334 -0.155 1.284
H 0.808 0.735 -1.393
H -1.806 1.242 -0.096
H -2.474 3.784 -2.317
H -1.965 4.095 -0.654
H -3.269 1.055 -2.217
H -4.826 1.184 -1.390
H -4.399 2.348 -2.664
H -5.225 2.973 0.142
H -4.774 4.207 -1.049
H -3.939 4.127 0.517